# Isomers, computed (gas phase, 298.15 K)

## C6H9ClOS (±0.4 kcal/mol)

isomer: relative enthalpy (kcal/mol)
- C[S@@](=O)[C@@H]1CCC=C1Cl: 0.0
- C[S@@](=O)/C(=C/Cl)C1CC1: 24.4

## C14H13ClN2S (±0.8 kcal/mol)

- Cc1ccc(NC(=S)Nc2ccc(Cl)cc2)cc1: 0.0
- S=C(NCc1ccccc1)Nc1ccc(Cl)cc1: 1.5

## C14H13F3O (±0.3 kcal/mol)

- O=C[C@@H]1CCC=C[C@H]1c1ccc(C(F)(F)F)cc1: 0.0
- O=C[C@@H]1CCC=C[C@@H]1c1ccc(C(F)(F)F)cc1: 1.9

## C7H12N2O3S (±0.6 kcal/mol)

- NC(=O)CO[C@@]1(/C=N/O)CCSC1: 49.6
- CC(=O)N[C@@H]1CCO[C@H]1SC(N)=O: 0.1
- NC(=O)CC(=O)N[C@@H]1OCCCS1: 0.0
- CS(=O)(=O)CCCOc1ccn[nH]1: 47.1
- CN(/C=N/O)[C@@H]1C[C@@H](C(=O)O)CS1: 45.7
- CCOCc1cc(S(C)(=O)=O)[nH]n1: 50.5